**Conformers, computed (isolated molecules, atoms numbered as in the SMILES, hydrogens last, machine-learned potential, ±0.004 eV)**

**FC(F)(F)[C@H]1C=C[C@@H](S)C=C1**

| conformer | shape | ΔE (eV) |
| --- | --- | --- |
| 1 | F1-C2-C5-C6 177°; C7-C8-S9-H16 63° | 0.000 |
| 2 | F1-C2-C5-C6 -63°; C7-C8-S9-H16 -160° | 0.094 |

**FC(F)(F)[C@H]1C=C[C@H](S)C=C1**

| conformer | shape | ΔE (eV) |
| --- | --- | --- |
| 1 | F1-C2-C5-C6 176°; C7-C8-S9-H16 -64° | 0.000 |
| 2 | F1-C2-C5-C6 177°; C7-C8-S9-H16 164° | 0.067 |